Bond lengths and angles (calculated, isolated molecules, atoms numbered as in the SMILES, hydrogens last)

**C=CO[C@@H](/C=C\c1cccs1)Oc1ccccc1**

bond: length (Å)
C1=C2: 1.334
C2-O3: 1.359
O3-C4: 1.418
C4-C5: 1.493
C5=C6: 1.339
C6-C7: 1.458
C7:C8: 1.375
C8:C9: 1.419
C9:C10: 1.366
C10:S11: 1.709
C4-O12: 1.396
O12-C13: 1.374
C13:C14: 1.391
C14:C15: 1.394
C15:C16: 1.387
C16:C17: 1.393
C17:C18: 1.386
S11:C7: 1.725
C18:C13: 1.393
C1-H19: 1.079
C1-H20: 1.078
C2-H21: 1.080
C4-H22: 1.094
C5-H23: 1.082
C6-H24: 1.083
C8-H25: 1.080
C9-H26: 1.079
C10-H27: 1.077
C14-H28: 1.079
C15-H29: 1.081
C16-H30: 1.080
C17-H31: 1.081
C18-H32: 1.080

angle: value (degrees)
C1-C2-O3: 128.1
C2-O3-C4: 116.5
O3-C4-C5: 110.3
O3-C4-O12: 107.1
C5-C4-O12: 108.7
C4-C5-C6: 124.4
C5-C6-C7: 125.5
C6-C7-C8: 129.6
C6-C7-S11: 119.8
C8-C7-S11: 110.5
C7-C8-C9: 112.9
C8-C9-C10: 112.5
C9-C10-S11: 111.7
C10-S11-C7: 92.4

**C=CO[C@@H](/C=C\c1ccncc1)B(O)O**

bond: length (Å)
C1=C2: 1.334
C2-O3: 1.356
O3-C4: 1.443
C4-C5: 1.496
C5=C6: 1.339
C6-C7: 1.469
C7:C8: 1.397
C8:C9: 1.386
C9:N10: 1.337
N10:C11: 1.334
C11:C12: 1.391
C4-B13: 1.596
B13-O14: 1.359
B13-O15: 1.356
C12:C7: 1.395
C1-H16: 1.079
C1-H17: 1.078
C2-H18: 1.081
C4-H19: 1.092
C5-H20: 1.084
C6-H21: 1.084
C8-H22: 1.082
C9-H23: 1.082
C11-H24: 1.082
C12-H25: 1.080
O14-H26: 0.960
O15-H27: 0.960

angle: value (degrees)
C1-C2-O3: 127.9
C2-O3-C4: 115.5
O3-C4-C5: 105.2
O3-C4-B13: 109.6
C5-C4-B13: 110.1
C4-C5-C6: 127.6
C5-C6-C7: 127.6
C6-C7-C8: 119.0
C6-C7-C12: 124.0
C8-C7-C12: 117.0
C7-C8-C9: 119.5
C8-C9-N10: 123.8
C9-N10-C11: 116.4
N10-C11-C12: 124.3